Computed conformers (gas phase, atoms numbered as in the SMILES, hydrogens last, machine-learned potential, ±0.1 kcal/mol)

**C=CC/C=C(/NC(C)=O)C1CC1**

conformer	shape	ΔE (kcal/mol)
1	C1-C2-C3-C4 -130°; C2-C3-C4-C5 114°; C4-C5-N6-C7 -8°; C5-N6-C7-C8 -175°; C4-C5-C10-C11 -123°	0.00
2	C1-C2-C3-C4 -4°; C2-C3-C4-C5 118°; C4-C5-N6-C7 23°; C5-N6-C7-C8 175°; C4-C5-C10-C11 123°	0.26
3	C1-C2-C3-C4 119°; C2-C3-C4-C5 -83°; C4-C5-N6-C7 -3°; C5-N6-C7-C8 -176°; C4-C5-C10-C11 -136°	0.63
4	C1-C2-C3-C4 118°; C2-C3-C4-C5 115°; C4-C5-N6-C7 0°; C5-N6-C7-C8 -179°; C4-C5-C10-C11 59°	0.77
5	C1-C2-C3-C4 116°; C2-C3-C4-C5 114°; C4-C5-N6-C7 -140°; C5-N6-C7-C8 177°; C4-C5-C10-C11 -124°	1.59

**C=CC/C=C(\NC(C)=O)C1CC1**

conformer	shape	ΔE (kcal/mol)
1	C1-C2-C3-C4 -1°; C2-C3-C4-C5 76°; C4-C5-N6-C7 148°; C5-N6-C7-C8 178°; C4-C5-C10-C11 32°	0.00
2	C1-C2-C3-C4 123°; C2-C3-C4-C5 -72°; C4-C5-N6-C7 -152°; C5-N6-C7-C8 -176°; C4-C5-C10-C11 -103°	0.14
3	C1-C2-C3-C4 123°; C2-C3-C4-C5 -73°; C4-C5-N6-C7 -157°; C5-N6-C7-C8 -174°; C4-C5-C10-C11 82°	0.73
4	C1-C2-C3-C4 -119°; C2-C3-C4-C5 -104°; C4-C5-N6-C7 -147°; C5-N6-C7-C8 -180°; C4-C5-C10-C11 -32°	1.91
5	C1-C2-C3-C4 120°; C2-C3-C4-C5 98°; C4-C5-N6-C7 -161°; C5-N6-C7-C8 179°; C4-C5-C10-C11 -98°	2.36

**C=CC/C=C(\OC(C)=O)C1CC1**

conformer	shape	ΔE (kcal/mol)
1	C1-C2-C3-C4 -17°; C2-C3-C4-C5 109°; C4-C5-O6-C7 -94°; C5-O6-C7-C8 179°; C4-C5-C10-C11 26°	0.00
2	C1-C2-C3-C4 116°; C2-C3-C4-C5 120°; C4-C5-O6-C7 90°; C5-O6-C7-C8 176°; C4-C5-C10-C11 -95°	0.06
3	C1-C2-C3-C4 119°; C2-C3-C4-C5 130°; C4-C5-O6-C7 87°; C5-O6-C7-C8 179°; C4-C5-C10-C11 -94°	0.08
4	C1-C2-C3-C4 -10°; C2-C3-C4-C5 117°; C4-C5-O6-C7 115°; C5-O6-C7-C8 177°; C4-C5-C10-C11 100°	0.20